Calculated bonds broken and formed (isolated molecules, 298.15 K, bond dissociation enthalpies in kJ/mol, ±2 kJ/mol)

NCc1cc(C=O)[nH]n1 + hydrogen, [H][H] → O=Cc1ccn[nH]1 + methylamine, CN; broken C-C in NCc1cc(C=O)[nH]n1 428, H-H in hydrogen, [H][H] 435; formed C-H in O=Cc1ccn[nH]1 494, C-H in methylamine, CN 388; ΔH 863 - 882 = -19 kJ/mol